**Electron affinities of radicals (calculated, isolated molecules, 298.15 K, from a machine-learned potential, ±0.02 eV)**

radical                      anion                         electron affinity (eV)
CC(C)c1ccncc1[O]             CC(C)c1ccncc1[O-]             2.535
CC(C)c1ccncc1[S]             CC(C)c1ccncc1[S-]             2.647
[CH2]S(=O)(=O)c1cnccc1C(C)C  [CH2-]S(=O)(=O)c1cnccc1C(C)C  2.607